Bonds broken and formed (computed, gas phase, 298.15 K, bond dissociation enthalpies in kJ/mol, from a machine-learned potential, ±2 kJ/mol)

FC(F)(F)c1cnns1 + [H][H] -> c1csnn1 + FC(F)F; broken C-C in FC(F)(F)c1cnns1 464.2, H-H in [H][H] 435.4; formed C-H in c1csnn1 497.8, C-H in FC(F)F 446.1; ΔH 899.6 - 943.9 = -44.3 kJ/mol